Geometry and vibrations of C[C@@H]1C[C@]1(C#N)NS(=O)(=O)c1cc(/C=C/c2ccncn2)c[nH]1, C15H15N5O2S, calculated (isolated molecules, Å, at the energy minimum):

38
C[C@@H]1C[C@]1(C#N)NS(=O)(=O)c1cc(/C=C/c2ccncn2)c[nH]1
H 5.56 -2.61 -0.29
N -0.94 -1.70 0.41
C -2.64 2.34 0.10
H 2.75 -1.84 -1.43
C -3.23 5.47 -1.61
C -3.92 4.38 0.70
O 0.90 -2.99 -2.63
H -2.94 1.93 1.06
C 2.72 -3.36 1.57
C 4.96 -3.35 0.25
C -0.47 -0.41 -1.35
H 2.33 -3.20 2.57
N -4.00 6.22 -0.82
C 2.15 -0.94 1.14
H -2.94 5.92 -2.55
C -0.24 -1.63 -0.77
N -2.77 4.25 -1.37
H 4.40 -1.99 1.89
H 2.50 -4.32 1.13
H -4.21 3.94 1.64
C -4.34 5.65 0.34
O 0.46 -4.03 -0.40
C -1.35 0.30 -0.49
H -2.24 -0.39 1.45
H -0.96 -2.51 1.00
N 2.35 -2.48 -0.76
H -1.58 2.10 -1.67
H -4.97 6.23 1.00
C -1.86 1.64 -0.74
C 2.64 -2.19 0.61
C 3.98 -2.67 1.17
S 0.83 -2.92 -1.22
C -3.12 3.69 -0.20
H 4.46 -3.99 -0.46
N 1.77 0.07 1.59
H 5.65 -3.96 0.84
H -0.06 -0.07 -2.29
C -1.62 -0.54 0.58

Vibrational wavenumbers, cm⁻¹: 10, 19, 21, 51, 56, 76, 92, 119, 133, 138, 147, 162, 178, 193, 211, 231, 258, 294, 320, 356, 364, 375, 384, 427, 442, 464, 498, 523, 538, 560, 568, 572, 599, 612, 646, 654, 671, 688, 728, 772, 786, 803, 809, 830, 852, 885, 890, 898, 908, 940, 974, 980, 982, 998, 1003, 1006, 1020, 1044, 1085, 1096, 1105, 1126, 1142, 1143, 1183, 1189, 1194, 1205, 1238, 1246, 1255, 1303, 1324, 1333, 1345, 1368, 1387, 1408, 1412, 1422, 1438, 1449, 1480, 1492, 1493, 1504, 1506, 1512, 1586, 1598, 1627, 1695, 2276, 3048, 3119, 3140, 3159, 3163, 3174, 3175, 3178, 3185, 3203, 3256, 3258, 3268, 3553, 3653
Zero-point energy: 182.2 kcal/mol
Entropy at 298.15 K (vibrations below 60 cm^-1 counted as 60): 635.4 J/(mol K)
Rotational constants (GHz): 0.628, 0.091, 0.087